Computed reaction thermochemistry (isolated molecules, 298.15 K, from a machine-learned potential, ±0.7 kcal/mol)

reaction	reaction enthalpy (kcal/mol)
CC(=O)Nc1ccc2cn[nH]c2c1 + ClCl -> CC(=O)Nc1ccc2cn[nH]c2c1Cl + Cl	-28.7
N#CC(=O)C(=O)OC(F)(F)F + C#N -> N#CC(O)(C#N)C(=O)OC(F)(F)F	-10.9
COC(=O)C=CC(F)F + C=CC=C -> COC(=O)C1CC=CCC1C(F)F	-42.1
CC(=O)OC=COCc1ccccc1 + O -> CC(=O)O + OC=COCc1ccccc1	2.8
CC(=O)C1CCCCC1C(C)C + ClCl -> CC(=O)C1(Cl)CCCCC1C(C)C + Cl	-29.6
CCCOC(=O)C=C[SiH3] + Cl -> CCCOC(=O)C(Cl)C[SiH3]	-10.6